Conformers, calculated (gas phase, atoms numbered as in the SMILES, hydrogens last, from a machine-learned potential, ±0.4 kJ/mol)

CC[C@H]1C[C@@H](CN)CCC1=O:

| conformer | shape | relative energy (kJ/mol) |
| --- | --- | --- |
| 1 | C1-C2-C3-C4 166°; C4-C5-C6-N7 -63°; C5-C6-N7-H23 173° | 0.0 |
| 2 | C1-C2-C3-C4 166°; C4-C5-C6-N7 -175°; C5-C6-N7-H23 168° | 0.3 |
| 3 | C1-C2-C3-C4 166°; C4-C5-C6-N7 -63°; C5-C6-N7-H23 -56° | 1.1 |
| 4 | C1-C2-C3-C4 165°; C4-C5-C6-N7 -175°; C5-C6-N7-H23 56° | 1.2 |
| 5 | C1-C2-C3-C4 64°; C4-C5-C6-N7 -63°; C5-C6-N7-H23 -69° | 1.3 |

C=C[C@H](S)C[C@H](C=C)B(O)O:

| conformer | shape | relative energy (kJ/mol) |
| --- | --- | --- |
| 1 | C1-C2-C3-S4 -115°; C2-C3-S4-H16 -165°; C2-C3-C5-C6 -64°; C3-C5-C6-C7 -62°; C5-C6-C7-C8 136° | 0.0 |
| 2 | C1-C2-C3-S4 -115°; C2-C3-S4-H16 -166°; C2-C3-C5-C6 -64°; C3-C5-C6-C7 -63°; C5-C6-C7-C8 -29° | 4.7 |
| 3 | C1-C2-C3-S4 -119°; C2-C3-S4-H16 53°; C2-C3-C5-C6 -68°; C3-C5-C6-C7 -69°; C5-C6-C7-C8 -14° | 6.1 |

CN(C)[C@H]1CSc2nncnc2N[C@@H]1C(=O)S(N)(=O)=O:

| conformer | shape | relative energy (kJ/mol) |
| --- | --- | --- |
| 1 | C1-N2-C4-C5 -75°; N13-C14-C15-O16 7°; C14-C15-S17-N18 -165°; C15-S17-N18-H33 -69° | 0.0 |
| 2 | C1-N2-C4-C5 -45°; N13-C14-C15-O16 -11°; C14-C15-S17-N18 -146°; C15-S17-N18-H33 71° | 3.4 |
| 3 | C1-N2-C4-C5 -44°; N13-C14-C15-O16 -21°; C14-C15-S17-N18 -134°; C15-S17-N18-H33 125° | 7.0 |
| 4 | C1-N2-C4-C5 -41°; N13-C14-C15-O16 -8°; C14-C15-S17-N18 -28°; C15-S17-N18-H33 93°; hydrogen bond N13-H···O16 2.05 Å | 16.6 |